**Computed electron affinities of radicals (gas phase, 298.15 K, machine-learned potential, ±0.5 kcal/mol)**

radical	anion	electron affinity (kcal/mol)
C=CCC=COCC(=C)CC[O]	C=CCC=COCC(=C)CC[O-]	53.1
C=COCC(=C)B([O])O	C=COCC(=C)B([O-])O	75.8